## Calculated vibrations of C=Cc1ccc(Br)s1, C6H5BrS (gas phase, harmonic)

Vibrational wavenumbers, cm⁻¹: 70, 130, 135, 247, 270, 304, 458, 472, 553, 592, 679, 686, 749, 810, 887, 914, 980, 1002, 1022, 1078, 1222, 1252, 1316, 1342, 1446, 1487, 1569, 1674, 3150, 3163, 3210, 3236, 3248
Zero-point energy: 56.3 kcal/mol
Entropy at 298.15 K (vibrations below 60 cm^-1 counted as 60): 379.7 J/(mol K)
Rotational constants (GHz): 3.981, 0.573, 0.501